Vibrations, calculated (gas phase, harmonic)

CC(=O)Nc1ncc(F)cc1C(N)=O, C8H8FN3O2

Harmonic vibrations (cm^-1): 36, 59, 74, 120, 147, 181, 204, 212, 302, 352, 372, 383, 401, 411, 430, 500, 537, 552, 574, 577, 612, 671, 715, 744, 800, 811, 827, 928, 933, 948, 984, 1033, 1065, 1089, 1115, 1206, 1250, 1280, 1322, 1346, 1379, 1414, 1440, 1462, 1481, 1484, 1546, 1627, 1632, 1663, 1742, 1764, 3070, 3149, 3174, 3190, 3209, 3488, 3598, 3730
Zero-point energy: 426.7 kJ/mol
Entropy at 298.15 K (vibrations below 60 cm^-1 counted as 60): 468.6 J/(mol K)
Rotational constants (GHz): 0.906, 0.541, 0.345

CN1C[C@H](N([C@@H](c2cnn[nH]2)C(F)F)C(C)(C)C)OC1(S)S, C12H21F2N5OS2

Harmonic vibrations (cm^-1): 36, 48, 55, 65, 82, 84, 99, 119, 126, 147, 153, 187, 206, 216, 227, 230, 250, 265, 275, 284, 296, 309, 324, 334, 349, 363, 369, 377, 390, 396, 404, 436, 452, 485, 523, 542, 556, 615, 654, 670, 684, 735, 748, 787, 806, 829, 835, 860, 868, 872, 929, 948, 952, 966, 978, 996, 1010, 1027, 1051, 1053, 1059, 1066, 1087, 1090, 1096, 1115, 1139, 1149, 1176, 1187, 1213, 1231, 1241, 1255, 1259, 1268, 1296, 1308, 1332, 1345, 1350, 1380, 1389, 1396, 1408, 1411, 1417, 1425, 1437, 1460, 1462, 1480, 1486, 1492, 1498, 1499, 1508, 1517, 1519, 1522, 1532, 1608, 2667, 2688, 2999, 3008, 3037, 3041, 3046, 3082, 3090, 3094, 3098, 3111, 3115, 3123, 3125, 3131, 3134, 3140, 3144, 3273, 3544
Zero-point energy: 901.6 kJ/mol
Entropy at 298.15 K (vibrations below 60 cm^-1 counted as 60): 656.8 J/(mol K)
Rotational constants (GHz): 0.322, 0.217, 0.173

CS(=O)(=O)[C@@H]1C=C[C@H](c2ccc(F)cc2)C=C1, C13H13FO2S

Harmonic vibrations (cm^-1): 7, 39, 51, 88, 107, 169, 201, 209, 210, 229, 289, 307, 359, 379, 397, 415, 422, 454, 475, 514, 551, 561, 576, 585, 645, 677, 732, 734, 757, 825, 829, 850, 866, 888, 915, 927, 954, 966, 972, 978, 999, 1005, 1014, 1031, 1034, 1109, 1110, 1158, 1176, 1181, 1217, 1221, 1245, 1262, 1267, 1319, 1330, 1346, 1348, 1350, 1370, 1403, 1437, 1450, 1456, 1467, 1550, 1644, 1658, 1678, 1725, 3000, 3012, 3060, 3165, 3166, 3167, 3174, 3179, 3190, 3193, 3194, 3215, 3216
Zero-point energy: 613.7 kJ/mol
Entropy at 298.15 K (vibrations below 60 cm^-1 counted as 60): 514.2 J/(mol K)
Rotational constants (GHz): 1.034, 0.204, 0.189

CS(=O)(=O)[C@@H]1C=C[C@@H](c2ccc(F)cc2)C=C1, C13H13FO2S

Harmonic vibrations (cm^-1): 21, 24, 51, 71, 88, 144, 179, 212, 223, 226, 306, 327, 354, 356, 418, 419, 426, 454, 463, 519, 532, 548, 582, 622, 647, 658, 732, 733, 770, 825, 831, 851, 868, 889, 906, 927, 955, 965, 971, 977, 998, 1005, 1010, 1030, 1035, 1111, 1113, 1158, 1176, 1180, 1216, 1221, 1241, 1259, 1267, 1320, 1334, 1347, 1347, 1354, 1370, 1404, 1437, 1451, 1455, 1465, 1549, 1644, 1657, 1679, 1725, 3003, 3021, 3064, 3165, 3166, 3171, 3178, 3179, 3181, 3195, 3196, 3216, 3216
Zero-point energy: 613.6 kJ/mol
Entropy at 298.15 K (vibrations below 60 cm^-1 counted as 60): 518.5 J/(mol K)
Rotational constants (GHz): 1.531, 0.167, 0.165

CC(=S)CC(=O)O, C4H6O2S

Harmonic vibrations (cm^-1): 40, 53, 141, 186, 320, 347, 428, 483, 522, 639, 655, 770, 879, 922, 1013, 1024, 1156, 1170, 1235, 1298, 1344, 1396, 1404, 1452, 1487, 1495, 1818, 3032, 3048, 3101, 3122, 3163, 3768
Zero-point energy: 256.7 kJ/mol
Entropy at 298.15 K (vibrations below 60 cm^-1 counted as 60): 372.2 J/(mol K)
Rotational constants (GHz): 4.164, 1.246, 1.132

CC(=O)N[C@H](N)c1ccc([N+](=O)[O-])c(O)c1CN, C10H14N4O4

Harmonic vibrations (cm^-1): 26, 34, 48, 59, 65, 89, 96, 122, 155, 190, 205, 224, 252, 280, 293, 310, 359, 375, 401, 414, 443, 451, 465, 504, 524, 590, 612, 625, 634, 659, 682, 748, 756, 773, 802, 826, 838, 861, 875, 908, 962, 979, 982, 998, 1013, 1061, 1102, 1114, 1120, 1175, 1186, 1198, 1218, 1260, 1269, 1297, 1335, 1351, 1364, 1371, 1395, 1409, 1411, 1444, 1478, 1479, 1491, 1512, 1516, 1537, 1594, 1645, 1655, 1659, 1674, 1734, 3059, 3076, 3100, 3122, 3142, 3154, 3202, 3236, 3487, 3508, 3509, 3579, 3602, 3643
Zero-point energy: 669.8 kJ/mol
Entropy at 298.15 K (vibrations below 60 cm^-1 counted as 60): 570.0 J/(mol K)
Rotational constants (GHz): 0.669, 0.263, 0.235